## Enthalpies of isomers, computed (isolated molecules, 298.15 K, ±0.012 eV)

### C10H10O4

isomer: relative enthalpy (eV)
COC(=O)/C=C\[C@H](C=O)c1ccco1: 0.000
COC(=O)/C=C/[C@H](C=O)c1ccco1: 0.024

### C7H11NO

C#CCCC(=N)OCC: 0.000
C=CC[C@H](N=O)C1CC1: 1.792

### C10H10OS

C#CCC/C(O)=C/c1cccs1: 0.000
C#CCC/C(O)=C\c1cccs1: 0.095

### C4H7NO2S

N[C@H](O)/C=C\C(=O)S: 0.000
C[S@](=O)C[C@@H](O)C#N: 0.752
CC(=O)C[C@H](S)N=O: 1.833

### C9H10ClF3N6O2

C[C@]1(O)NC[C@](Cl)(OC(F)(F)F)[C@H]1/N=N/c1ccnnn1: 0.000
C[C@]1(O)NC[C@](Cl)(OC(F)(F)F)[C@@H]1/N=N/c1ccnnn1: 0.074

### C5H10N2O5S

NS(=O)(=O)[C@H]1CCCO[C@H]1[N+](=O)[O-]: 0.000
NS(=O)(=O)[C@H]1CCCO[C@@H]1[N+](=O)[O-]: 0.014